Conformers, computed (isolated molecules, atoms numbered as in the SMILES, hydrogens last, ±0.4 kJ/mol):

CN[C@@H]1CO[C@@H](/N=C/N(C(F)F)[C@@H]2CCCN2)C1

| conformer | shape | ΔE (kJ/mol) |
| --- | --- | --- |
| 1 | C1-N2-C3-C4 180°; O5-C6-N7-C8 -4°; N7-C8-N9-C10 -160°; C8-N9-C10-F11 -52°; C8-N9-C13-C14 -78° | 0.00 |
| 2 | C1-N2-C3-C4 -63°; O5-C6-N7-C8 -2°; N7-C8-N9-C10 -161°; C8-N9-C10-F11 -53°; C8-N9-C13-C14 -76° | 3.10 |
| 3 | C1-N2-C3-C4 -179°; O5-C6-N7-C8 -2°; N7-C8-N9-C10 1°; C8-N9-C10-F11 101°; C8-N9-C13-C14 42° | 5.59 |
| 4 | C1-N2-C3-C4 -177°; O5-C6-N7-C8 -108°; N7-C8-N9-C10 -6°; C8-N9-C10-F11 140°; C8-N9-C13-C14 62° | 7.39 |
| 5 | C1-N2-C3-C4 -72°; O5-C6-N7-C8 -9°; N7-C8-N9-C10 0°; C8-N9-C10-F11 136°; C8-N9-C13-C14 74° | 10.15 |

CN[C@@H]1CO[C@@H](/N=C/N(C(F)F)[C@H]2CCCN2)C1

| conformer | shape | ΔE (kJ/mol) |
| --- | --- | --- |
| 1 | C1-N2-C3-C4 -175°; O5-C6-N7-C8 -1°; N7-C8-N9-C10 163°; C8-N9-C10-F11 53°; C8-N9-C13-C14 78° | 0.00 |
| 2 | C1-N2-C3-C4 -71°; O5-C6-N7-C8 -4°; N7-C8-N9-C10 -11°; C8-N9-C10-F11 -100°; C8-N9-C13-C14 -62° | 0.90 |
| 3 | C1-N2-C3-C4 -174°; O5-C6-N7-C8 -1°; N7-C8-N9-C10 -169°; C8-N9-C10-F11 52°; C8-N9-C13-C14 130° | 6.55 |
| 4 | C1-N2-C3-C4 -66°; O5-C6-N7-C8 -114°; N7-C8-N9-C10 162°; C8-N9-C10-F11 53°; C8-N9-C13-C14 80° | 7.52 |
| 5 | C1-N2-C3-C4 -175°; O5-C6-N7-C8 -112°; N7-C8-N9-C10 5°; C8-N9-C10-F11 -138°; C8-N9-C13-C14 -61° | 8.27 |

O=C(CC(F)F)SCB(O)O

| conformer | shape | ΔE (kJ/mol) |
| --- | --- | --- |
| 1 | O1-C2-C3-C4 -51°; C2-C3-C4-F5 -68°; O1-C2-S7-C8 2°; C2-S7-C8-B9 -75°; S7-C8-B9-O10 -106°; hydrogen bond O11-H···O1 1.92 Å | 0.00 |
| 2 | O1-C2-C3-C4 -44°; C2-C3-C4-F5 -70°; O1-C2-S7-C8 0°; C2-S7-C8-B9 -42°; S7-C8-B9-O10 143° | 19.22 |
| 3 | O1-C2-C3-C4 82°; C2-C3-C4-F5 63°; O1-C2-S7-C8 1°; C2-S7-C8-B9 -43°; S7-C8-B9-O10 143° | 30.23 |
| 4 | O1-C2-C3-C4 -17°; C2-C3-C4-F5 172°; O1-C2-S7-C8 -177°; C2-S7-C8-B9 66°; S7-C8-B9-O10 -160° | 39.58 |

C[C@@H](Oc1nnno1)C(=O)O

| conformer | shape | ΔE (kJ/mol) |
| --- | --- | --- |
| 1 | C1-C2-O3-C4 -169°; C2-O3-C4-N5 7°; C1-C2-C9-O10 -107°; C2-C9-O11-H16 -180° | 0.00 |
| 2 | C1-C2-O3-C4 -169°; C2-O3-C4-N5 2°; C1-C2-C9-O10 72°; C2-C9-O11-H16 180° | 2.83 |
| 3 | C1-C2-O3-C4 -84°; C2-O3-C4-N5 -2°; C1-C2-C9-O10 21°; C2-C9-O11-H16 -178° | 8.68 |
| 4 | C1-C2-O3-C4 70°; C2-O3-C4-N5 1°; C1-C2-C9-O10 28°; C2-C9-O11-H16 -179° | 9.06 |
| 5 | C1-C2-O3-C4 68°; C2-O3-C4-N5 -7°; C1-C2-C9-O10 -142°; C2-C9-O11-H16 177° | 9.92 |

O=C(Cc1ccccc1)[C@@H]1CCCCOC1

| conformer | shape | ΔE (kJ/mol) |
| --- | --- | --- |
| 1 | O1-C2-C3-C4 91°; C2-C3-C4-C5 -63°; O1-C2-C10-C11 -92° | 0.00 |
| 2 | O1-C2-C3-C4 117°; C2-C3-C4-C5 -70°; O1-C2-C10-C11 51° | 0.52 |
| 3 | O1-C2-C3-C4 120°; C2-C3-C4-C5 -60°; O1-C2-C10-C11 129° | 4.26 |
| 4 | O1-C2-C3-C4 -104°; C2-C3-C4-C5 66°; O1-C2-C10-C11 29° | 6.59 |

C=C[C@@H](F)O/C=C\[N+](=O)[O-]

| conformer | shape | ΔE (kJ/mol) |
| --- | --- | --- |
| 1 | C1-C2-C3-F4 -125°; C2-C3-O5-C6 174°; C3-O5-C6-C7 -177°; C6-C7-N8-O9 -179° | 0.00 |
| 2 | C1-C2-C3-F4 115°; C2-C3-O5-C6 174°; C3-O5-C6-C7 179°; C6-C7-N8-O9 2° | 1.23 |
| 3 | C1-C2-C3-F4 5°; C2-C3-O5-C6 -61°; C3-O5-C6-C7 178°; C6-C7-N8-O9 175° | 1.85 |
| 4 | C1-C2-C3-F4 -142°; C2-C3-O5-C6 -68°; C3-O5-C6-C7 159°; C6-C7-N8-O9 161° | 2.84 |